## Calculated electron affinities of radicals (gas phase, 298.15 K, ±2 kJ/mol)

radical                     anion                        electron affinity (kJ/mol)
[NH]c1cnc[nH]1              [NH-]c1cnc[nH]1              120.3
CC[C]1CC(C(C)=O)CCC1=O      CC[C-]1CC(C(C)=O)CCC1=O      168.7
CCC1CC(C(C)=O)C[CH]C1=O     CCC1CC(C(C)=O)C[CH-]C1=O     181.5
CCC1C[C](C(C)=O)CCC1=O      CCC1C[C-](C(C)=O)CCC1=O      186.1
NC1=CN=C[N]1                Nc1cnc[n-]1                  187.0
O=C(O)[CH]c1cccnc1F         O=C(O)[CH-]c1cccnc1F         197.0
[CH2]C(=O)C1CCC(=O)C(CC)C1  [CH2-]C(=O)C1CCC(=O)C(CC)C1  217.0
[O]C(=O)Cc1cccnc1F          O=C([O-])Cc1cccnc1F          367.8